**Calculated effects of one substituent (isolated molecules, 298.15 K, ±0.5 kcal/mol)**

Bond dissociation enthalpy:

| substituent | molecule | product | bond dissociation enthalpy (kcal/mol) |
| --- | --- | --- | --- |
| acetoxy | COP(=O)(OC)OCCCCOC(C)=O | COP(=O)(OC)O[CH]CCCOC(C)=O + [H] | 98.8 |
| chloro | COP(=O)(OC)OCCCCCl | COP(=O)(OC)O[CH]CCCCl + [H] | 99.0 |
| acetyl | COP(=O)(OC)OCCCCC(C)=O | COP(=O)(OC)O[CH]CCCC(C)=O + [H] | 97.8 |
| H | CCCCOP(=O)(OC)OC | CCC[CH]OP(=O)(OC)OC + [H] | 98.5 |
| mercapto | COP(=O)(OC)OCCCCS | COP(=O)(OC)O[CH]CCCS + [H] | 98.9 |
| trifluoromethyl | COP(=O)(OC)OCCCCC(F)(F)F | COP(=O)(OC)O[CH]CCCC(F)(F)F + [H] | 99.0 |
| cyano | COP(=O)(OC)OCCCCC#N | COP(=O)(OC)O[CH]CCCC#N + [H] | 99.0 |

| substituent | molecule | product | bond dissociation enthalpy (kcal/mol) |
| --- | --- | --- | --- |
| hydroxymethyl | OCc1cc(O)[nH]n1 | OCc1[c]c(O)[nH]n1 + [H] | 121.2 |
| methyl | Cc1cc(O)[nH]n1 | Cc1[c]c(O)[nH]n1 + [H] | 120.6 |
| amino | Nc1cc(O)[nH]n1 | Nc1[c]c(O)[nH]n1 + [H] | 121.0 |
| nitro | O=[N+]([O-])c1cc(O)[nH]n1 | O=[N+]([O-])c1[c]c(O)[nH]n1 + [H] | 123.4 |
| H | Oc1ccn[nH]1 | Oc1[c]cn[nH]1 + [H] | 120.9 |
| methylthio | CSc1cc(O)[nH]n1 | CSc1[c]c(O)[nH]n1 + [H] | 121.6 |
| chloro | Oc1cc(Cl)n[nH]1 | Oc1[c]c(Cl)n[nH]1 + [H] | 122.4 |
| carbamoyl | NC(=O)c1cc(O)[nH]n1 | NC(=O)c1[c]c(O)[nH]n1 + [H] | 122.8 |
| formyl | O=Cc1cc(O)[nH]n1 | O=Cc1[c]c(O)[nH]n1 + [H] | 122.6 |
| carboxy | O=C(O)c1cc(O)[nH]n1 | O=C(O)c1[c]c(O)[nH]n1 + [H] | 123.1 |
| phenyl | Oc1cc(-c2ccccc2)n[nH]1 | Oc1[c]c(-c2ccccc2)n[nH]1 + [H] | 120.4 |
| allyl | C=CCc1cc(O)[nH]n1 | C=CCc1[c]c(O)[nH]n1 + [H] | 121.1 |
| acetyl | CC(=O)c1cc(O)[nH]n1 | CC(=O)c1[c]c(O)[nH]n1 + [H] | 122.5 |

Deprotonation enthalpy:

| substituent | molecule | product | deprotonation enthalpy (kcal/mol) |
| --- | --- | --- | --- |
| cyano | N#CCC#CCN | N#C[CH-]C#CCN | 349.8 |
| methylsulfonyl | CS(=O)(=O)CC#CCN | CS(=O)(=O)[CH-]C#CCN | 349.1 |
| carbamoyl | NCC#CCC(N)=O | NCC#C[CH-]C(N)=O | 354.6 |
| methoxycarbonyl | COC(=O)CC#CCN | COC(=O)[CH-]C#CCN | 352.5 |
| nitro | NCC#CC[N+](=O)[O-] | NCC#C[CH-][N+](=O)[O-] | 339.2 |
| acetyl | CC(=O)CC#CCN | CC(=O)[CH-]C#CCN | 348.9 |
| formyl | NCC#CCC=O | NCC#C[CH-]C=O | 345.7 |
| carboxy | NCC#CCC(=O)O | NCC#C[CH-]C(=O)O | 349.9 |